Calculated positions (Å) and forces (eV/Å, ±0.009), one bond to hydrogen stretched or pressed. Atoms in the order of the SMILES, hydrogens last

molecule	bond	relaxed length (Å)	length (Å)	force on H, away from its neighbour (eV/Å)	energy above the relaxed shape (eV)
O=C(Br)CCO	O6–H11	0.96	0.85	9.05	0.46
Cc1ccc(NC(N)=O)cc1	C1–H13	1.09	0.96	6.32	0.36
C#CCCC(=O)OCCO	C4–H14	1.08	1.30	-4.02	0.54
[N-]=[N+]=NC(=O)/C=C/CC=O	C8–H14	1.09	1.20	-2.60	0.16

O=C(Br)CCO

O1: at (0.85, -1.42, 1.00); force (-0.01, 0.04, -0.06)
C2: at (1.00, -0.93, -0.07); force (0.02, -0.04, 0.08)
Br3: at (2.49, -1.49, -1.21); force (0.00, 0.00, -0.01)
C4: at (0.16, 0.14, -0.70); force (-0.02, 0.00, -0.01)
C5: at (-1.02, 0.51, 0.18); force (-0.06, 0.18, -0.06)
O6: at (-0.62, 1.09, 1.40); force (-3.73, 6.32, -5.10)
H7: at (-0.16, -0.22, -1.68); force (0.00, 0.01, 0.02)
H8: at (0.80, 1.01, -0.87); force (0.00, 0.01, 0.00)
H9: at (-1.65, -0.37, 0.35); force (0.01, -0.01, 0.03)
H10: at (-1.63, 1.26, -0.33); force (0.02, -0.05, 0.01)
H11: at (-0.27, 0.48, 1.87); force (3.77, -6.45, 5.11)

Cc1ccc(NC(N)=O)cc1

C1: at (1.38, -1.42, -2.84); force (-5.49, -2.04, 1.38)
C2: at (0.92, -0.84, -1.54); force (-0.08, -0.03, 0.02)
C3: at (1.11, -1.52, -0.34); force (0.00, 0.00, 0.03)
C4: at (0.70, -0.97, 0.87); force (0.01, 0.01, -0.01)
C5: at (0.12, 0.29, 0.91); force (-0.01, -0.01, 0.02)
N6: at (-0.25, 0.85, 2.16); force (0.00, 0.00, -0.02)
C7: at (-1.46, 1.39, 2.53); force (0.01, 0.01, 0.03)
N8: at (-2.39, 1.53, 1.53); force (0.03, -0.01, 0.00)
O9: at (-1.66, 1.75, 3.67); force (-0.01, -0.01, -0.03)
C10: at (-0.05, 1.00, -0.28); force (0.00, 0.02, -0.02)
C11: at (0.33, 0.43, -1.49); force (0.00, 0.00, 0.00)
H12: at (0.70, -1.16, -3.65); force (-0.08, -0.05, 0.05)
H13: at (2.25, -1.10, -3.08); force (5.75, 2.15, -1.51)
H14: at (1.43, -2.51, -2.79); force (-0.11, -0.04, 0.02)
H15: at (1.56, -2.50, -0.35); force (-0.01, 0.00, 0.00)
H16: at (0.83, -1.53, 1.79); force (0.00, 0.00, 0.00)
H17: at (0.33, 0.63, 2.95); force (0.00, 0.00, 0.00)
H18: at (-2.34, 0.93, 0.73); force (0.00, 0.01, 0.00)
H19: at (-3.31, 1.72, 1.89); force (-0.02, 0.01, 0.00)
H20: at (-0.47, 1.99, -0.26); force (0.00, 0.00, 0.01)
H21: at (0.18, 0.98, -2.40); force (0.00, 0.00, 0.01)

C#CCCC(=O)OCCO

C1: at (-1.38, 0.35, -2.22); force (0.01, 0.02, 0.01)
C2: at (-1.34, 1.13, -1.30); force (0.00, -0.01, -0.02)
C3: at (-1.27, 2.06, -0.17); force (-0.16, -0.12, 0.03)
C4: at (-1.05, 1.34, 1.17); force (-2.63, -2.14, 0.62)
C5: at (0.26, 0.59, 1.12); force (-0.18, -0.29, 0.03)
O6: at (1.34, 1.13, 1.01); force (-0.02, 0.08, 0.01)
O7: at (0.08, -0.73, 1.16); force (0.05, 0.00, 0.00)
C8: at (1.25, -1.54, 0.96); force (0.00, 0.03, 0.00)
C9: at (1.55, -1.66, -0.51); force (0.02, 0.01, 0.00)
O10: at (0.46, -2.24, -1.21); force (-0.02, 0.00, 0.00)
H11: at (-1.42, -0.31, -3.05); force (0.00, -0.01, 0.00)
H12: at (-0.46, 2.76, -0.33); force (0.03, -0.01, 0.03)
H13: at (-2.20, 2.63, -0.12); force (0.02, 0.00, 0.01)
H14: at (-2.02, 0.51, 1.42); force (3.02, 2.55, -0.76)
H15: at (-0.98, 2.08, 1.96); force (-0.14, -0.09, 0.05)
H16: at (2.09, -1.10, 1.50); force (0.00, -0.01, -0.01)
H17: at (1.00, -2.51, 1.38); force (0.00, 0.00, 0.01)
H18: at (1.80, -0.68, -0.92); force (-0.01, 0.00, 0.00)
H19: at (2.40, -2.33, -0.65); force (0.01, -0.01, -0.01)
H20: at (-0.27, -1.62, -1.15); force (0.00, -0.01, 0.00)

[N-]=[N+]=NC(=O)/C=C/CC=O

N1: at (0.28, -2.31, 4.12); force (0.00, 0.01, -0.03)
N2: at (0.15, -1.78, 3.14); force (0.01, -0.02, 0.06)
N3: at (-0.07, -1.15, 2.09); force (-0.01, 0.02, -0.03)
C4: at (0.81, -1.54, 1.04); force (0.00, -0.01, 0.00)
O5: at (1.65, -2.40, 1.16); force (-0.01, 0.00, 0.00)
C6: at (0.58, -0.81, -0.22); force (0.00, 0.00, 0.02)
C7: at (-0.33, 0.17, -0.36); force (0.09, -0.05, -0.10)
C8: at (-0.55, 0.90, -1.64); force (1.54, -0.63, -1.58)
C9: at (-0.49, 2.40, -1.49); force (0.07, -0.03, -0.10)
O10: at (-0.29, 2.97, -0.44); force (-0.01, -0.01, 0.02)
H11: at (1.22, -1.11, -1.03); force (-0.01, 0.01, 0.00)
H12: at (-0.93, 0.45, 0.49); force (-0.01, 0.02, 0.00)
H13: at (-1.54, 0.67, -2.04); force (0.06, -0.03, -0.08)
H14: at (0.23, 0.56, -2.48); force (-1.71, 0.74, 1.81)
H15: at (-0.64, 2.96, -2.42); force (-0.01, -0.01, 0.01)